Calculated bond lengths and angles (gas phase, atoms numbered as in the SMILES, hydrogens last)

NC(=O)[C@@H]1CCC[C@H](c2ccccc2)O1

bond,length (Å)
N1-C2,1.349
C2=O3,1.217
C2-C4,1.520
C4-C5,1.520
C5-C6,1.523
C6-C7,1.524
C7-C8,1.525
C8-C9,1.501
C9:C10,1.394
C10:C11,1.389
C11:C12,1.392
C12:C13,1.390
C13:C14,1.391
C8-O15,1.426
O15-C4,1.419
C14:C9,1.392

angle,value (degrees)
N1-C2-O3,124.3
N1-C2-C4,115.4
O3-C2-C4,120.4
C2-C4-C5,111.1
C2-C4-O15,109.4
C5-C4-O15,111.4
C4-C5-C6,109.4
C5-C6-C7,110.0
C6-C7-C8,110.6
C7-C8-C9,112.2
C7-C8-O15,110.2
C9-C8-O15,108.1
C8-C9-C10,120.5
C8-C9-C14,120.2

N[C@@H]1CCC[C@H](Br)O1

bond,length (Å)
N1-C2,1.428
C2-C3,1.519
C3-C4,1.523
C4-C5,1.520
C5-C6,1.514
C6-Br7,2.033
C6-O8,1.366
O8-C2,1.462

angle,value (degrees)
N1-C2-C3,111.8
N1-C2-O8,114.1
C3-C2-O8,110.6
C2-C3-C4,111.3
C3-C4-C5,108.4
C4-C5-C6,111.2
C5-C6-Br7,107.7
C5-C6-O8,115.3
Br7-C6-O8,112.5
C6-O8-C2,118.9